**Calculated conformers (gas phase, atoms numbered as in the SMILES, hydrogens last, ±0.004 eV)**

C=CC(O)(O)Cc1ccc(C(F)(F)F)cc1:

| conformer | shape | energy above the lowest (eV) |
| --- | --- | --- |
| 1 | C1-C2-C3-O4 20°; C2-C3-O4-H20 62°; C2-C3-O5-H21 174°; C2-C3-C6-C7 -170°; C3-C6-C7-C8 97° | 0.000 |
| 2 | C1-C2-C3-O4 123°; C2-C3-O4-H20 -51°; C2-C3-O5-H21 175°; C2-C3-C6-C7 -53°; C3-C6-C7-C8 -77° | 0.040 |
| 3 | C1-C2-C3-O4 24°; C2-C3-O4-H20 52°; C2-C3-O5-H21 -178°; C2-C3-C6-C7 59°; C3-C6-C7-C8 -103° | 0.040 |
| 4 | C1-C2-C3-O4 -123°; C2-C3-O4-H20 53°; C2-C3-O5-H21 -170°; C2-C3-C6-C7 -59°; C3-C6-C7-C8 98° | 0.070 |
| 5 | C1-C2-C3-O4 110°; C2-C3-O4-H20 59°; C2-C3-O5-H21 178°; C2-C3-C6-C7 -173°; C3-C6-C7-C8 96° | 0.078 |

CC(=O)N[C@@H]1[C@@H](O)CC[C@@H](O)O[C@@H]1O:

| conformer | shape | energy above the lowest (eV) |
| --- | --- | --- |
| 1 | C1-C2-N4-C5 -176°; C2-N4-C5-C6 -83°; C5-C6-O7-H21 -69°; C9-C10-O11-H27 -169°; O12-C13-O14-H29 61° | 0.000 |
| 2 | C1-C2-N4-C5 -171°; C2-N4-C5-C6 -65°; C5-C6-O7-H21 -52°; C9-C10-O11-H27 -166°; O12-C13-O14-H29 56°; hydrogen bond O7-H···O3 1.85 Å | 0.018 |
| 3 | C1-C2-N4-C5 179°; C2-N4-C5-C6 -84°; C5-C6-O7-H21 33°; C9-C10-O11-H27 -177°; O12-C13-O14-H29 69°; hydrogen bond O7-H···O3 1.99 Å | 0.141 |
| 4 | C1-C2-N4-C5 179°; C2-N4-C5-C6 -81°; C5-C6-O7-H21 -160°; C9-C10-O11-H27 45°; O12-C13-O14-H29 -69° | 0.166 |
| 5 | C1-C2-N4-C5 -179°; C2-N4-C5-C6 73°; C5-C6-O7-H21 -66°; C9-C10-O11-H27 174°; O12-C13-O14-H29 -178°; hydrogen bond O14-H···O3 1.85 Å | 0.185 |

CC(=O)N[C@@H]1[C@@H](O)CC[C@H](O)O[C@@H]1O:

| conformer | shape | energy above the lowest (eV) |
| --- | --- | --- |
| 1 | C1-C2-N4-C5 -178°; C2-N4-C5-C6 -83°; C5-C6-O7-H21 -13°; C9-C10-O11-H27 164°; O12-C13-O14-H29 35°; hydrogen bond O7-H···O3 1.89 Å; hydrogen bond O14-H···O11 2.16 Å | 0.000 |
| 2 | C1-C2-N4-C5 -171°; C2-N4-C5-C6 -64°; C5-C6-O7-H21 -52°; C9-C10-O11-H27 -53°; O12-C13-O14-H29 49°; hydrogen bond O7-H···O3 1.82 Å | 0.042 |
| 3 | C1-C2-N4-C5 171°; C2-N4-C5-C6 -67°; C5-C6-O7-H21 -48°; C9-C10-O11-H27 -179°; O12-C13-O14-H29 -83°; hydrogen bond O7-H···O3 2.02 Å | 0.070 |
| 4 | C1-C2-N4-C5 -180°; C2-N4-C5-C6 -85°; C5-C6-O7-H21 -5°; C9-C10-O11-H27 -36°; O12-C13-O14-H29 67°; hydrogen bond O7-H···O3 1.90 Å | 0.092 |
| 5 | C1-C2-N4-C5 -171°; C2-N4-C5-C6 70°; C5-C6-O7-H21 -173°; C9-C10-O11-H27 -87°; O12-C13-O14-H29 -179°; hydrogen bond O11-H···O14 1.94 Å; hydrogen bond O14-H···O3 1.78 Å | 0.096 |

CC(=O)N[C@@H]1[C@H](O)CC[C@H](O)O[C@@H]1O:

| conformer | shape | energy above the lowest (eV) |
| --- | --- | --- |
| 1 | C1-C2-N4-C5 177°; C2-N4-C5-C6 -83°; C5-C6-O7-H21 26°; C9-C10-O11-H27 -176°; O12-C13-O14-H29 -72°; hydrogen bond O7-H···O3 2.03 Å | 0.000 |
| 2 | C1-C2-N4-C5 178°; C2-N4-C5-C6 -80°; C5-C6-O7-H21 -18°; C9-C10-O11-H27 178°; O12-C13-O14-H29 -122°; hydrogen bond N4-H···O11 1.99 Å; hydrogen bond O7-H···O3 1.95 Å | 0.038 |
| 3 | C1-C2-N4-C5 170°; C2-N4-C5-C6 -176°; C5-C6-O7-H21 -177°; C9-C10-O11-H27 -167°; O12-C13-O14-H29 -79°; hydrogen bond O14-H···O3 1.72 Å | 0.053 |
| 4 | C1-C2-N4-C5 -172°; C2-N4-C5-C6 -64°; C5-C6-O7-H21 -50°; C9-C10-O11-H27 -172°; O12-C13-O14-H29 50°; hydrogen bond O7-H···O3 1.83 Å | 0.067 |
| 5 | C1-C2-N4-C5 -170°; C2-N4-C5-C6 -65°; C5-C6-O7-H21 -49°; C9-C10-O11-H27 -51°; O12-C13-O14-H29 51°; hydrogen bond O7-H···O3 1.83 Å | 0.085 |